Reaction energies, computed (isolated molecules, 298.15 K, ±0.04 eV)

reaction: heat of reaction (eV)
- CC(C)(C)COC(=O)c1cccc(C(C)(C)C)c1 + chlorine (ClCl) = CC(C)(C)COC(=O)c1cc(Cl)cc(C(C)(C)C)c1 + hydrogen chloride (Cl): -1.276
- CC(C)(C)COC(=O)c1cccc(C(C)(C)C)c1 + water (O) = CC(C)(C)CO + CC(C)(C)c1cccc(C(=O)O)c1: 0.224
- CC(C)(C)COC(=O)c1cccc(C(C)(C)C)c1 + chlorine (ClCl) = CC(C)(C)c1cccc(C(=O)OC(Cl)C(C)(C)C)c1 + hydrogen chloride (Cl): -1.324
- CC(C)(C)COC(=O)c1cccc(C(C)(C)C)c1 + nitric acid (O[N+](=O)[O-]) = CC(C)(C)COC(=O)c1ccc([N+](=O)[O-])c(C(C)(C)C)c1 + water (O): -1.006
- CC(C)(C)COC(=O)c1cccc(C(C)(C)C)c1 + methane (C) = ethane (CC) + CC(C)COC(=O)c1cccc(C(C)(C)C)c1: 0.238
- CC(C)(C)COC(=O)c1cccc(C(C)(C)C)c1 + nitric acid (O[N+](=O)[O-]) = CC(C)(C)COC(=O)c1cc([N+](=O)[O-])cc(C(C)(C)C)c1 + water (O): -1.331
- CC(C)(C)COC(=O)c1cccc(C(C)(C)C)c1 + chlorine (ClCl) = CC(C)(CCl)COC(=O)c1cccc(C(C)(C)C)c1 + hydrogen chloride (Cl): -1.237
- CC(C)(C)COC(=O)c1cccc(C(C)(C)C)c1 + methane (C) = neopentane (CC(C)(C)C) + COC(=O)c1cccc(C(C)(C)C)c1: 0.243